**Computed tautomers (isolated molecules, 298.15 K, ±1.9 kJ/mol)**

tautomer A: tautomer B | ΔH (A to B) (kJ/mol) | ΔG (A to B) (kJ/mol) | B at equilibrium (%)
- CC#CC(O)=CC(C)=O: CC#CC(=O)C=C(C)O | -0.4 | 1.3 | 37
- CC#CC(O)=CC(C)=O: CC#CC(=O)CC(C)=O | 19.1 | 15.9 | <1
- CC#CC(O)=CC(C)=O: C=C(O)C=C(O)C#CC | 74.4 | 75.8 | <1
- CC#CC(O)=CC(C)=O: C=C(O)CC(=O)C#CC | 60.1 | 61.0 | <1
- N#CCNC(=O)C(N)C(N)=O: N#CCNC(O)C(=N)C(N)=O | 98.5 | 99.3 | <1
- N#CCNC(=O)C(N)C(N)=O: N#CCNC(=O)C(=N)C(N)O | 97.2 | 97.2 | <1
- N#CCNC(=O)C(N)C(N)=O: N#CCNC(O)=C(N)C(=N)O | 102.2 | 104.6 | <1
- N#CCNC(=O)C(N)C(N)=O: N#CCN=C(O)C(N)C(N)=O | 43.9 | 45.1 | <1